Bond strengths of CC1CC1C=COC(F)(F)F, computed (isolated molecules, 298.15 K, ±2 kJ/mol):

bond: radicals formed | bond dissociation enthalpy (kJ/mol)
- C-F: CC1CC1C=CO[C](F)F + fluorine atom, [F] | 535.0
- C-C: CC1[CH]C1 + [CH]=COC(F)(F)F | 480.8
- C-H: CC1CC1C=[C]OC(F)(F)F + hydrogen atom, [H] | 476.3
- C-O: [CH]=CC1CC1C + [O]C(F)(F)F | 467.5
- C-H: CC1CC1[C]=COC(F)(F)F + hydrogen atom, [H] | 462.4
- C-H: CC1[CH]C1C=COC(F)(F)F + hydrogen atom, [H] | 461.1
- C-H: C[C]1CC1C=COC(F)(F)F + hydrogen atom, [H] | 445.5
- C-H: [CH2]C1CC1C=COC(F)(F)F + hydrogen atom, [H] | 420.2
- C-C: methyl radical, [CH3] + FC(F)(F)OC=CC1[CH]C1 | 416.6
- C-H: CC1C[C]1C=COC(F)(F)F + hydrogen atom, [H] | 400.0
- C-O: CC1CC1C=C[O] + F[C](F)F | 315.3